A distorted molecule: calculated positions (Å) and forces (kcal/mol/Å, ±0.2); atoms in the order of the SMILES, hydrogens last

## NC[C@@H]1CC[C@H](CN)C1

Energy above the relaxed shape: 29.5 kcal/mol

atom x y z Fx Fy Fz
N1 3.526 0.023 -0.425 84.1 -73.7 76.8
C2 2.265 -0.441 -0.900 -28.5 19.2 -85.5
C3 1.178 0.364 -0.232 -55.8 -68.3 15.3
C4 0.964 -0.085 1.296 40.8 2.0 -43.1
C5 -0.505 0.148 1.589 -4.7 -48.6 -6.7
C6 -1.194 0.569 0.271 1.2 13.1 22.8
C7 -2.585 0.030 0.220 -31.1 -26.0 -18.3
N8 -3.304 0.473 -0.994 5.4 -25.0 -44.0
C9 -0.290 0.088 -0.831 53.2 -31.9 39.1
H10 4.373 -0.549 -0.824 -50.9 32.2 8.9
H11 3.612 -0.383 0.621 -6.4 34.6 -59.2
H12 2.279 -0.142 -2.041 -6.1 -13.9 42.5
H13 1.977 -1.516 -0.914 13.8 7.7 10.7
H14 1.379 1.381 -0.321 10.6 42.0 1.1
H15 1.709 0.494 1.863 -14.3 -5.0 7.7
H16 1.283 -1.161 1.347 -10.5 19.3 2.2
H17 -0.968 -0.806 1.951 7.7 14.1 -7.8
H18 -0.625 0.811 2.393 -8.9 28.5 19.8
H19 -1.246 1.661 0.287 0.0 0.6 -7.9
H20 -2.547 -1.096 0.255 2.7 19.0 5.8
H21 -3.198 0.377 1.049 4.7 -1.0 6.6
H22 -2.741 0.108 -1.860 -41.3 17.7 47.3
H23 -4.296 0.089 -1.022 46.7 10.8 -2.1
H24 -0.395 0.581 -1.760 -7.8 5.8 -24.5
H25 -0.356 -1.043 -0.896 -4.4 27.0 -7.4